Tautomers (calculated, gas phase, 298.15 K, ±0.02 eV):

tautomer A: tautomer B | ΔH (A to B) (eV) | ΔG (A to B) (eV)
NCc1ccc(S)nn1: NCc1ccc(=S)[nH]n1 | -0.220 | -0.202
O=CCc1ccc2cc(F)cnc2n1: O=CC=C1C=Cc2cc(F)cnc2N1 | -0.238 | -0.191
O=CCc1ccc2cc(F)cnc2n1: O=CC=c1ccc2c(n1)N=CC(F)C=2 | 1.502 | 1.502
O=CCc1ccc2cc(F)cnc2n1: O=CC=c1ccc2c(n1)NC=C(F)C=2 | 0.635 | 0.650
O=CCc1ccc2cc(F)cnc2n1: OC=Cc1ccc2cc(F)cnc2n1 | -0.222 | -0.168
CC(=O)c1nc(C=O)c[nH]1: C=C(O)c1ncc(C=O)[nH]1 | 0.437 | 0.478
CC(=O)c1nc(C=O)c[nH]1: CC(O)=C1N=CC(C=O)=N1 | 0.704 | 0.731
CC(=O)c1nc(C=O)c[nH]1: C=C(O)c1nc(C=O)c[nH]1 | 0.519 | 0.554
CC(=O)c1nc(C=O)c[nH]1: CC(=O)c1ncc(C=O)[nH]1 | -0.012 | -0.008